Enthalpies of isomers, computed (gas phase, 298.15 K)

C15H23Cl2N3O2 (±0.014 eV):

| isomer | enthalpy above the lowest of these (eV) |
| --- | --- |
| CN[C@H]1CN[C@H](Cl)[C@H](N(C)c2cc(O)ccc2OC)C[C@H]1Cl | 0.221 |
| CN[C@H]1CN[C@H](Cl)[C@H](N(C)c2cc(O)ccc2OC)C[C@@H]1Cl | 0.131 |
| CN[C@H]1CN[C@@H](Cl)[C@H](N(C)c2cc(O)ccc2OC)C[C@H]1Cl | 0.038 |
| CN[C@H]1CN[C@@H](Cl)[C@H](N(C)c2cc(O)ccc2OC)C[C@@H]1Cl | 0.000 |

C8H11NO (±0.009 eV):

| isomer | enthalpy above the lowest of these (eV) |
| --- | --- |
| C#CCC/C(CC=C)=N/O | 0.008 |
| C#CCC/C(CC=C)=N\O | 0.000 |

C13H16O4S (±0.03 eV):

| isomer | enthalpy above the lowest of these (eV) |
| --- | --- |
| COc1ccc([C@H]2CC[C@@H](S(C)(=O)=O)C2=O)cc1 | 1.120 |
| COC(=O)c1sccc1C(=O)OC1CCCCC1 | 0.000 |